Computed bonds broken and formed (gas phase, 298.15 K, bond dissociation enthalpies in kJ/mol, ±2 kJ/mol):

Sc1nc2ccccc2[nH]1 + chloromethane, CCl -> CSc1nc2ccccc2[nH]1 + hydrogen chloride, Cl; broken S-H in Sc1nc2ccccc2[nH]1 330, C-Cl in chloromethane, CCl 350; formed S-C in CSc1nc2ccccc2[nH]1 283, H-Cl in hydrogen chloride, Cl 431; ΔH 680 - 714 = -34 kJ/mol